## Geometry and vibrations (computed, gas phase, Å, at the energy minimum)

### C#CN1CC[C@@H](C(=O)O)C1, C7H9NO2

Frequencies (harmonic, cm-1): 46, 50, 103, 150, 167, 258, 332, 407, 438, 504, 520, 543, 583, 606, 664, 691, 758, 815, 855, 883, 943, 978, 1023, 1085, 1108, 1164, 1182, 1193, 1219, 1241, 1274, 1289, 1318, 1336, 1361, 1392, 1421, 1491, 1526, 1536, 1816, 2189, 3003, 3051, 3077, 3096, 3104, 3128, 3148, 3476, 3773
Zero-point energy: 4.173 eV
Entropy at 298.15 K (vibrations below 60 cm^-1 counted as 60): 407.5 J/(mol K)
Rotational constants (GHz): 2.510, 0.917, 0.816

19
C7H9NO2
H 1.7011 0.5755 -0.7222
C 1.0657 -1.6503 0.6040
C -0.7052 1.2574 -1.8697
N -0.3980 0.4672 -0.8308
H -2.2478 0.8207 0.1499
H -0.9028 0.7229 2.0694
H -1.1186 -1.0295 1.9568
H 2.4879 -2.6453 -0.0806
C 0.7157 -0.2541 1.0617
H 0.8594 1.7624 0.2984
H -1.2093 2.5526 -3.6614
O 0.3235 -2.5962 0.5993
C -1.4751 0.0538 0.0895
H -1.9231 -0.8690 -0.2736
C 0.8322 0.7386 -0.0905
C -0.7621 -0.1484 1.4321
O 2.3494 -1.7317 0.1985
H 1.3862 0.0087 1.8791
C -0.9791 1.9649 -2.8099

### C#CN1CC[C@@H](C(C)=O)C1, C8H11NO

Frequencies (harmonic, cm-1): 46, 51, 94, 146, 158, 171, 271, 349, 399, 414, 487, 512, 538, 554, 594, 663, 708, 788, 823, 862, 935, 960, 983, 999, 1031, 1088, 1110, 1175, 1184, 1199, 1216, 1240, 1269, 1289, 1332, 1353, 1376, 1388, 1398, 1476, 1487, 1489, 1526, 1536, 1772, 2188, 2998, 3046, 3047, 3062, 3078, 3104, 3114, 3119, 3147, 3163, 3476
Zero-point energy: 4.772 eV
Entropy at 298.15 K (vibrations below 60 cm^-1 counted as 60): 419.6 J/(mol K)
Rotational constants (GHz): 2.398, 0.931, 0.810

21
C8H11NO
C 0.2279 0.3406 -1.7207
H -2.0030 1.2633 2.8044
C -0.7099 1.2640 1.1117
C 0.9631 1.3046 -0.7801
O -1.3102 2.1474 0.5423
H 0.8479 0.0460 -2.5684
H -0.4865 0.3533 3.0599
H 2.0374 1.2536 -0.9497
H 0.6318 2.3307 -0.9072
C -0.2873 -3.1175 -1.9768
H -0.7008 0.7658 -2.0959
C -0.1845 -2.0331 -1.4543
N -0.0816 -0.8288 -0.8712
H 0.1404 -1.3073 1.1624
H 1.6750 -1.1046 0.3006
H -0.4089 -4.0682 -2.4294
H -1.7674 -0.3210 2.0572
C 0.6463 0.7750 0.6166
C -1.2705 0.6057 2.3474
C 0.6481 -0.7326 0.3912
H 1.3926 1.0629 1.3600

### C#CN1CC[C@@H](C(C)C)C1, C9H15N

Frequencies (harmonic, cm-1): 36, 102, 116, 142, 196, 209, 237, 254, 315, 353, 393, 408, 451, 504, 552, 563, 578, 661, 804, 850, 895, 906, 932, 971, 974, 996, 1003, 1078, 1094, 1163, 1175, 1184, 1203, 1213, 1228, 1262, 1276, 1304, 1318, 1352, 1360, 1369, 1384, 1407, 1410, 1423, 1493, 1494, 1501, 1513, 1519, 1525, 1534, 2185, 2998, 3001, 3014, 3025, 3028, 3030, 3045, 3076, 3099, 3101, 3104, 3113, 3116, 3122, 3475
Zero-point energy: 6.057 eV
Entropy at 298.15 K (vibrations below 60 cm^-1 counted as 60): 425.8 J/(mol K)
Rotational constants (GHz): 3.022, 0.727, 0.610

25
C9H15N
H 0.3779 -0.7760 1.0474
H -1.2589 -2.0127 -2.1481
H 1.9001 2.5956 1.5618
C -0.9938 -1.6532 -1.1559
H -1.1599 1.4078 -0.3504
H 0.5707 -0.4186 -1.9642
H 3.5089 1.1504 0.3323
C 1.3549 0.9539 0.2561
C 0.2935 -0.1363 0.1617
C 1.1454 1.8119 1.4989
C -4.3278 -0.9832 -0.3380
H 1.1745 -1.7783 -1.0050
H -5.3645 -1.1491 -0.1929
C -3.1555 -0.7709 -0.5434
C 0.3878 -1.0307 -1.0780
H 2.9608 -0.2013 -0.6558
H -1.0901 -2.4834 -0.4472
H 1.2446 1.5913 -0.6286
H -1.6112 0.4638 1.0748
C 2.7595 0.3631 0.2537
H 2.8911 -0.3085 1.1047
H 1.2244 1.1993 2.3993
H 0.1660 2.2893 1.5026
N -1.8588 -0.5334 -0.7786
C -1.1396 0.4092 0.0928

### C#CN1CC[C@@H](CC)C1, C8H13N

Frequencies (harmonic, cm-1): 45, 106, 128, 147, 191, 222, 261, 389, 393, 410, 502, 518, 563, 570, 663, 784, 811, 863, 898, 964, 968, 986, 1016, 1057, 1107, 1157, 1168, 1183, 1205, 1225, 1258, 1276, 1302, 1308, 1339, 1358, 1381, 1383, 1413, 1420, 1491, 1496, 1509, 1513, 1526, 1534, 2186, 3001, 3015, 3021, 3026, 3036, 3049, 3065, 3079, 3101, 3110, 3117, 3118, 3475
Zero-point energy: 5.295 eV
Entropy at 298.15 K (vibrations below 60 cm^-1 counted as 60): 402.7 J/(mol K)
Rotational constants (GHz): 3.375, 0.950, 0.776

22
C8H13N
C 0.4371 -0.6454 -1.8948
H -2.1925 0.3232 1.3220
C -0.2714 -0.3820 -0.5772
H -0.3031 -0.9331 -2.6448
H 0.8879 0.2886 -2.2414
H -0.7331 -1.3121 -0.2313
H -1.9962 2.0476 0.9619
H -0.9948 1.5545 -1.2023
H 1.9754 -1.9157 -2.7495
C 0.1713 1.1682 3.8493
C -1.3603 0.6898 -0.6447
C 1.5039 -1.7265 -1.7866
H -2.2728 0.3323 -1.1180
H 1.0574 -0.6701 1.1473
H 0.3388 1.2658 4.8913
C 0.0001 1.0984 2.6545
C 0.6548 0.1334 0.5300
H 1.0710 -2.6637 -1.4355
C -1.5623 1.0608 0.8133
N -0.1918 1.0310 1.3318
H 1.4941 0.6941 0.1096
H 2.2868 -1.4390 -1.0848

### C#CN1CC[C@@H](N)C1, C6H10N2

Frequencies (harmonic, cm-1): 43, 156, 169, 229, 277, 383, 390, 404, 502, 549, 556, 662, 697, 813, 851, 886, 897, 947, 1004, 1032, 1041, 1137, 1173, 1180, 1203, 1230, 1265, 1284, 1337, 1360, 1377, 1396, 1406, 1487, 1516, 1525, 1660, 2187, 3012, 3039, 3044, 3064, 3084, 3104, 3121, 3477, 3503, 3590
Zero-point energy: 4.231 eV
Entropy at 298.15 K (vibrations below 60 cm^-1 counted as 60): 367.7 J/(mol K)
Rotational constants (GHz): 4.124, 1.466, 1.315

18
C6H10N2
H -0.5343 -0.8768 -1.4838
H -1.6264 -1.7006 -0.3472
C -2.7153 1.8480 -0.8703
C -0.7735 -1.0301 -0.4299
C 1.2309 -0.2202 0.5708
N 1.8888 0.1552 -0.6791
H -0.0332 0.8784 1.9569
H 0.1451 -1.9367 1.2973
H 0.3705 1.7787 0.4850
H 1.0234 -2.2535 -0.2084
C 0.4463 -1.5109 0.3401
C 0.1308 0.7913 0.8818
C -1.9292 1.0896 -0.3528
H 1.9203 -0.3123 1.4152
H 2.3331 1.0593 -0.5917
H -3.4212 2.5064 -1.3077
N -1.0708 0.2450 0.2325
H 2.6146 -0.5111 -0.9088